Proton affinities of COC(=O)c1ccc(CO)cc1S(C)(=O)=O, computed (isolated molecules, 298.15 K, ±0.03 eV)

| ion formed | atom | proton affinity (eV) |
| --- | --- | --- |
| COC(=[OH+])c1ccc(CO)cc1S(C)(=O)=O | O | 9.284 |
| COC(=O)c1ccc(C[OH2+])cc1S(C)(=O)=O | O | 8.061 |